Geometry (calculated, gas phase, Å, at the energy minimum)

COc1ccc(CC(=O)CBr)cc1, C10H11BrO2

24
COc1ccc(CC(=O)CBr)cc1 C10H11BrO2
C -0.9912 -0.0423 0.4574
C -0.4074 2.4170 0.5374
C 0.4476 -0.3784 -1.8860
C -0.9107 -1.3087 -0.1237
H -1.1862 2.4398 1.2996
C 0.9238 2.7398 1.1853
H -1.7467 -3.6593 -1.3123
C -0.6649 -3.7896 -1.3737
C -0.1882 -1.4764 -1.3002
H -0.4380 -4.6238 -2.0284
H 1.0006 -0.5283 -2.8020
Br 0.2156 1.6686 3.7399
H -0.2663 -3.9891 -0.3776
H 2.3912 2.1535 2.6287
H 0.8565 1.7125 -1.7566
H -0.6053 3.2023 -0.1896
C 1.4485 1.7876 2.2414
H 1.5402 0.7789 1.8487
C 0.3594 0.8684 -1.2954
O -0.0453 -2.6584 -1.9541
H -1.4123 -2.1392 0.3480
C -0.3657 1.0573 -0.1134
O 1.5962 3.6882 0.8511
H -1.5513 0.0798 1.3756

Rotational constants (GHz): 1.051, 0.280, 0.236

C[Si](C)(C)[C@H](CC[C@H]1CCCC[C@@H]1C(=O)O)c1cnsn1, C15H26N2O2SSi

47
C[Si](C)(C)[C@H](CC[C@H]1CCCC[C@@H]1C(=O)O)c1cnsn1 C15H26N2O2SSi
C 0.4285 0.3448 1.1696
H -0.4468 -1.3883 5.2695
H 0.9946 0.4102 2.1027
H 1.9949 2.0645 -3.9371
H -2.4288 0.9778 4.4654
C -2.2891 -1.7356 -0.4383
N -2.3799 0.4895 0.0811
C 1.4339 0.1119 0.0405
H 1.8995 -0.8674 0.1943
H 1.9224 2.7328 -0.9607
H -1.9316 -2.7546 -0.4109
C 0.8510 0.1529 -1.3741
N -3.2933 -1.4074 -1.2273
C 1.9006 -0.3102 -2.4042
C 3.0115 0.7188 -2.6113
C 2.4610 2.1018 -2.9508
C -0.6393 -0.7543 1.3111
C -1.7483 -0.6521 0.3173
H -0.1629 -1.7324 1.1727
H -0.4223 1.8686 -1.0407
H 3.6008 0.7759 -1.6936
H -3.2548 -1.9931 4.1045
H 2.2354 0.8469 0.1375
H -2.5542 -2.9342 2.7902
H 0.2595 -2.3821 3.9977
H 0.8182 -0.7264 4.2408
H -0.1262 -1.7061 -4.4429
C -2.8387 -1.9264 3.0979
Si -1.3769 -0.7651 3.0663
O 1.6191 -0.3288 -4.8155
H -0.0735 1.3064 1.0508
H 2.3353 -1.2475 -2.0398
H 1.0080 3.5229 -2.2253
H 3.2834 2.8158 -3.0144
H 3.6781 0.3762 -3.4017
O 0.2012 -1.5098 -3.5562
H -1.0567 1.6396 3.5771
H -3.6323 -1.5851 2.4316
H -2.5869 1.3610 2.7460
C 0.3178 1.5345 -1.7677
S -3.5423 0.1884 -1.0210
H 0.0271 -0.5587 -1.4162
H -0.2122 1.4432 -2.7219
C -1.9111 0.9656 3.5051
C 1.2555 -0.6788 -3.7226
C 1.4329 2.5646 -1.9237
C -0.0620 -1.3701 4.2485

Rotational constants (GHz): 0.404, 0.168, 0.144

C[Si](C)(C)[C@H](CC[C@@H]1CCCC[C@H]1C(=O)O)c1cnsn1, C15H26N2O2SSi

47
C[Si](C)(C)[C@H](CC[C@@H]1CCCC[C@H]1C(=O)O)c1cnsn1 C15H26N2O2SSi
C 0.3394 0.3231 -0.7862
H -2.2084 0.4329 -1.7590
C 0.7702 -2.5762 0.0771
H 2.2495 -3.6919 4.0222
H -0.2866 1.3938 -3.2218
C -0.5103 1.5580 -1.0828
H -3.9253 2.1673 -1.3636
H -1.0587 -3.1006 2.7595
H -1.2866 -1.3971 3.1699
C -2.8709 2.4454 -1.3841
H -2.7290 3.2164 -0.6213
H 1.3930 0.5521 -0.9662
C -0.1475 2.1523 -2.4464
C -2.4978 3.0153 -2.7458
C 0.2127 -0.1884 0.6450
H 2.1511 -1.1306 0.6888
H 2.7449 2.7695 -3.6402
O 1.8519 2.4059 -3.6961
C -0.5450 -3.0581 -0.1993
Si 1.1169 -1.8941 2.7608
C 1.2904 2.5988 -2.4836
H 1.1835 0.4200 3.6783
H 0.4767 0.6214 1.3304
H 2.8111 -0.2059 3.4122
C -2.0052 1.2380 -1.0433
H 0.0673 -0.4711 -1.4898
C 1.8087 -0.4704 3.7522
H -0.7417 3.7530 -3.7737
C 2.1845 -3.4074 2.9708
N -0.5853 -4.1465 -0.9459
H -0.8084 4.1588 -2.0614
H -2.7158 2.2755 -3.5215
C -1.0184 3.3711 -2.7900
H -0.8252 -0.4479 0.8652
C -0.6327 -2.2595 3.3086
O 1.8874 3.1157 -1.5739
H -1.4667 -2.6110 0.1431
C 1.1162 -1.3977 0.9260
H -3.0973 3.8984 -2.9696
H 1.7840 -4.2565 2.4158
H -0.2904 2.3211 -0.3279
H 3.1967 -3.2260 2.6069
H -2.2768 0.8583 -0.0576
S 0.9598 -4.5384 -1.2772
N 1.7076 -3.3300 -0.4812
H 1.8765 -0.7391 4.8077
H -0.6500 -2.5178 4.3688

Rotational constants (GHz): 0.343, 0.137, 0.126

C[Si](C)(C)[C@H](CC[C@@H]1CCCC[C@@H]1C(=O)O)c1cnsn1, C15H26N2O2SSi

47
C[Si](C)(C)[C@H](CC[C@@H]1CCCC[C@@H]1C(=O)O)c1cnsn1 C15H26N2O2SSi
H -0.2067 -0.1249 -1.8116
H -0.2515 -4.5930 1.9935
C -0.1665 -3.8731 1.1797
O -0.0342 -0.9030 3.3868
H 0.3849 -5.3298 -0.3124
H -0.6708 -0.6028 4.0488
H 1.3437 3.1654 -3.6310
C -0.7392 0.1726 -0.9051
H 0.9687 1.9670 2.3923
N -2.0395 2.0647 1.0110
H -1.6553 4.0410 -2.9281
O -1.5988 -2.4923 3.1793
C -1.6681 3.1547 -2.2916
H -0.0819 4.6874 0.0975
C 0.5158 -1.4789 0.6219
H 1.5889 4.1983 -0.1879
C -0.0872 2.0887 2.2005
H -1.9993 2.3126 -2.9004
H 0.9036 1.4720 -3.4353
C -0.0634 1.4212 -0.3129
C -0.8297 -1.0063 0.0654
H 2.2201 2.1585 -2.4813
H -1.4785 -0.7154 0.8960
H 1.5777 -1.3072 -1.2559
S -2.3950 2.5106 2.5353
H 1.7443 -4.6179 0.5373
C 1.4493 -2.0385 -0.4555
H -2.4047 3.3094 -1.5028
C 0.6261 4.3736 -0.6713
N -0.8977 2.4594 3.1743
H 0.7518 5.2044 -1.3672
C 0.9573 -3.3681 -1.0206
H 0.0094 -3.2236 -1.5448
H 0.9786 1.1883 -0.0665
C 1.2331 2.3632 -2.8996
H 1.3242 -2.6976 2.1791
H 1.6682 -3.7403 -1.7595
H 2.4383 -2.1907 -0.0127
H -1.7528 0.4373 -1.2107
H 1.0057 -0.6225 1.0895
C -0.7301 1.8559 0.9505
H -1.1740 -3.7439 0.7809
H -1.3413 -1.8291 -0.4366
Si 0.0200 2.8490 -1.5631
C 0.3385 -2.5434 1.7264
C -0.5511 -2.0195 2.8248
C 0.7693 -4.3933 0.0933

Rotational constants (GHz): 0.346, 0.197, 0.142